Electron affinities of radicals (calculated, isolated molecules, 298.15 K, ±0.5 kcal/mol):

| radical | anion | electron affinity (kcal/mol) |
| --- | --- | --- |
| COC(=O)C(=O)[CH]S | COC(=O)C(=O)[CH-]S | 50.7 |
| COC(=O)C(=O)C[S] | COC(=O)C(=O)C[S-] | 65.1 |
| CN(C)C=NC(=O)[CH]C1CCC1 | CN(C)C=NC(=O)[CH-]C1CCC1 | 38.6 |